# Enthalpies of isomers of C14H12, computed (gas phase, 298.15 K, ±3 kJ/mol)

isomer: relative enthalpy (kJ/mol)
- C=Cc1ccc(-c2ccccc2)cc1: 2
- C=Cc1ccc2cccc(C=C)c2c1: 40
- C#Cc1ccc2cccc(CC)c2c1: 90
- C=Cc1ccccc1-c1ccccc1: 8
- C=Cc1cccc(-c2ccccc2)c1: 3
- CC#C/C=C/c1cccc(C#CC)c1: 296
- C(=C\c1ccccc1)/c1ccccc1: 0
- C#Cc1cccc2ccc(CC)cc12: 86